Computed bond dissociation enthalpy by substituent (gas phase, 298.15 K, machine-learned potential, ±0.5 kcal/mol)

substituent	molecule	product	bond dissociation enthalpy (kcal/mol)
cyclopropyl	CC(=O)c1ccc(C2CC2)o1	CC(=O)c1[c]cc(C2CC2)o1 + [H]	119.3
hydroxy	CC(=O)c1ccc(O)o1	CC(=O)c1[c]cc(O)o1 + [H]	119.6
amino	CC(=O)c1ccc(N)o1	CC(=O)c1[c]cc(N)o1 + [H]	119.7
methylthio	CSc1ccc(C(C)=O)o1	CSc1c[c]c(C(C)=O)o1 + [H]	120.1
benzyl	CC(=O)c1ccc(Cc2ccccc2)o1	CC(=O)c1[c]cc(Cc2ccccc2)o1 + [H]	120.4
phenyl	CC(=O)c1ccc(-c2ccccc2)o1	CC(=O)c1[c]cc(-c2ccccc2)o1 + [H]	120.6
bromo	CC(=O)c1ccc(Br)o1	CC(=O)c1[c]cc(Br)o1 + [H]	121.1
methoxycarbonyl	COC(=O)c1ccc(C(C)=O)o1	COC(=O)c1c[c]c(C(C)=O)o1 + [H]	121.3

substituent	molecule	product	bond dissociation enthalpy (kcal/mol)
amino	NCCCCF	[CH2]N + [CH2]CCF	82.0
formyl	O=CCCCCF	[CH2]C=O + [CH2]CCF	83.1
mercapto	FCCCCS	[CH2]CCF + [CH2]S	83.5
cyclopropyl	FCCCCC1CC1	[CH2]CCF + [CH2]C1CC1	86.2
methyl	CCCCCF	[CH2]C + [CH2]CCF	88.7
benzyl	FCCCCCc1ccccc1	[CH2]CCF + [CH2]Cc1ccccc1	89.8
propargyl	C#CCCCCCF	C#CC[CH2] + [CH2]CCF	90.3
trifluoromethyl	FCCCCC(F)(F)F	[CH2]CCF + [CH2]C(F)(F)F	92.9

substituent	molecule	product	bond dissociation enthalpy (kcal/mol)
dimethylamino	CN(C)c1ccc([Si](C)(C)C)cc1	CN(C)c1[c]cc([Si](C)(C)C)cc1 + [H]	110.8
isopropenyl	C=C(C)c1ccc([Si](C)(C)C)cc1	C=C(C)c1[c]cc([Si](C)(C)C)cc1 + [H]	111.2
cyclopropyl	C[Si](C)(C)c1ccc(C2CC2)cc1	C[Si](C)(C)c1c[c]c(C2CC2)cc1 + [H]	111.5
H	trimethylsilylbenzene (C[Si](C)(C)c1ccccc1)	C[Si](C)(C)c1c[c]ccc1 + [H]	112.1
carboxymethyl	C[Si](C)(C)c1ccc(CC(=O)O)cc1	C[Si](C)(C)c1c[c]c(CC(=O)O)cc1 + [H]	112.6
hydroxy	C[Si](C)(C)c1ccc(O)cc1	C[Si](C)(C)c1c[c]c(O)cc1 + [H]	112.7
propynyl	CC#Cc1ccc([Si](C)(C)C)cc1	CC#Cc1[c]cc([Si](C)(C)C)cc1 + [H]	113.3
fluoro	C[Si](C)(C)c1ccc(F)cc1	C[Si](C)(C)c1c[c]c(F)cc1 + [H]	114.7